Calculated bond strengths (gas phase, 298.15 K, from a machine-learned potential, ±0.02 eV):

**OCC1CCN(S)C1**

| bond | radicals formed | bond dissociation enthalpy (eV) |
| --- | --- | --- |
| C-O | hydroxyl radical, [OH] + [CH2]C1CCN(S)C1 | 4.122 |
| C-C | [CH2]O + SN1C[CH]CC1 | 3.685 |
| N-S | OCC1CC[N]C1 + sulfanyl radical, [SH] | 2.624 |
| O-H | [O]CC1CCN(S)C1 + hydrogen atom, [H] | 4.550 |
| C-H | O[CH]C1CCN(S)C1 + hydrogen atom, [H] | 4.139 |
| C-H | OC[C]1CCN(S)C1 + hydrogen atom, [H] | 4.230 |
| C-H | OCC1[CH]CN(S)C1 + hydrogen atom, [H] | 4.270 |
| C-H | OCC1C[CH]N(S)C1 + hydrogen atom, [H] | 4.013 |
| S-H | OCC1CCN([S])C1 + hydrogen atom, [H] | 3.008 |
| C-H | OCC1[CH]N(S)CC1 + hydrogen atom, [H] | 4.025 |

**O=[N+]([O-])C=C(S)C1CC1**

| bond | radicals formed | bond dissociation enthalpy (eV) |
| --- | --- | --- |
| C-S | O=[N+]([O-])C=[C]C1CC1 + sulfanyl radical, [SH] | 3.676 |
| C-C | O=[N+]([O-])C=[C]S + [CH]1CC1 | 4.682 |
| C-H | O=[N+]([O-])[C]=C(S)C1CC1 + hydrogen atom, [H] | 5.005 |
| S-H | O=[N+]([O-])C=C([S])C1CC1 + hydrogen atom, [H] | 3.584 |
| C-H | O=[N+]([O-])C=C(S)[C]1CC1 + hydrogen atom, [H] | 4.190 |
| C-H | O=[N+]([O-])C=C(S)C1[CH]C1 + hydrogen atom, [H] | 4.720 |
| C-N | O=[N+][O-] + [CH]=C(S)C1CC1 | 3.145 |

**O=C(CS)Cc1ccccc1**

| bond | radicals formed | bond dissociation enthalpy (eV) |
| --- | --- | --- |
| C-C | O=[C]Cc1ccccc1 + [CH2]S | 3.374 |
| C-S | [CH2]C(=O)Cc1ccccc1 + sulfanyl radical, [SH] | 2.981 |
| C-C | O=[C]CS + benzyl radical, [CH2]c1ccccc1 | 3.136 |
| C-C | [CH2]C(=O)CS + phenyl radical, [c]1ccccc1 | 4.213 |
| C-H | O=C([CH]S)Cc1ccccc1 + hydrogen atom, [H] | 3.551 |
| S-H | O=C(C[S])Cc1ccccc1 + hydrogen atom, [H] | 3.784 |
| C-H | O=C([CH]c1ccccc1)CS + hydrogen atom, [H] | 3.634 |
| C-H | O=C(CS)Cc1[c]cccc1 + hydrogen atom, [H] | 4.895 |
| C-H | O=C(CS)Cc1c[c]ccc1 + hydrogen atom, [H] | 4.887 |
| C-H | O=C(CS)Cc1cc[c]cc1 + hydrogen atom, [H] | 4.900 |